# Proton affinities (computed, isolated molecules, 298.15 K, ±0.5 kcal/mol)

## C#CCCC(=O)OOC(C)=O

| ion formed | atom | proton affinity (kcal/mol) |
| --- | --- | --- |
| C#CCCC(=[OH+])OOC(C)=O | O | 197.0 |

## NC(=O)c1ccnc(Cl)c1

| ion formed | atom | proton affinity (kcal/mol) |
| --- | --- | --- |
| NC(=O)c1cc[nH+]c(Cl)c1 | N | 213.4 |
| NC(=[OH+])c1ccnc(Cl)c1 | O | 201.8 |

## CC(C)(C)n1cnnc1

| ion formed | atom | proton affinity (kcal/mol) |
| --- | --- | --- |
| CC(C)(C)n1cn[nH+]c1 | N | 229.1 |